Conformers, calculated (isolated molecules, atoms numbered as in the SMILES, hydrogens last, ±0.1 kcal/mol):

Cc1ccc(C(=C=O)CP(C)C)cc1:

conformer	shape	energy above the lowest (kcal/mol)
1	C4-C5-C6-C7 -175°; C5-C6-C9-P10 -76°; C6-C9-P10-C11 -71°	0.00
2	C4-C5-C6-C7 5°; C5-C6-C9-P10 -75°; C6-C9-P10-C11 -169°	0.06
3	C4-C5-C6-C7 -177°; C5-C6-C9-P10 71°; C6-C9-P10-C11 170°	0.09
4	C4-C5-C6-C7 -12°; C5-C6-C9-P10 -86°; C6-C9-P10-C11 -61°	0.20
5	C4-C5-C6-C7 4°; C5-C6-C9-P10 90°; C6-C9-P10-C11 -40°	0.33

Cc1ccc(CC(=C=O)C(C)(C)C)cc1:

conformer	shape	energy above the lowest (kcal/mol)
1	C4-C5-C6-C7 -59°; C5-C6-C7-C8 115°; C6-C7-C10-C11 77°	0.00
2	C4-C5-C6-C7 -121°; C5-C6-C7-C8 -114°; C6-C7-C10-C11 -75°	0.00
3	C4-C5-C6-C7 90°; C5-C6-C7-C8 1°; C6-C7-C10-C11 61°	0.01
4	C4-C5-C6-C7 -137°; C5-C6-C7-C8 -101°; C6-C7-C10-C11 -55°	0.20

Cc1ccc(CC(=C=O)CO)cc1:

conformer	shape	energy above the lowest (kcal/mol)
1	C4-C5-C6-C7 -97°; C5-C6-C7-C8 -119°; C6-C7-C10-O11 63°; C7-C10-O11-H23 59°	0.00
2	C4-C5-C6-C7 72°; C5-C6-C7-C8 -120°; C6-C7-C10-O11 -82°; C7-C10-O11-H23 55°	0.28
3	C4-C5-C6-C7 88°; C5-C6-C7-C8 -2°; C6-C7-C10-O11 -65°; C7-C10-O11-H23 -59°	0.53
4	C4-C5-C6-C7 103°; C5-C6-C7-C8 126°; C6-C7-C10-O11 -63°; C7-C10-O11-H23 167°	1.16
5	C4-C5-C6-C7 -94°; C5-C6-C7-C8 -82°; C6-C7-C10-O11 -57°; C7-C10-O11-H23 -49°	1.36